Computed positions (Å) and forces (kcal/mol/Å, ±0.2), one bond to hydrogen stretched or pressed. Atoms in the order of the SMILES, hydrogens last

| molecule | bond | relaxed length (Å) | length (Å) | force on H, away from its neighbour (kcal/mol/Å) | energy above the relaxed shape (kcal/mol) |
| --- | --- | --- | --- | --- | --- |
| C(=C/Oc1ccccc1)/C=C/c1ccccc1 | C11–H26 | 1.087 | 1.195 | -62.4 | 3.8 |
| CN(C)C[C@H](F)P(C)C | C1–H12 | 1.101 | 1.211 | -55.4 | 3.4 |

## C(=C/Oc1ccccc1)/C=C/c1ccccc1

atom x y z Fx Fy Fz
C1 0.633 -1.445 1.123 -0.1 0.5 -0.4
C2 1.630 -1.525 0.233 -0.2 0.0 0.3
O3 1.889 -0.496 -0.630 0.1 0.2 -0.3
C4 2.432 -0.818 -1.849 0.3 0.1 -0.5
C5 2.221 -2.044 -2.467 -0.4 -0.3 0.5
C6 2.785 -2.278 -3.719 0.1 0.4 0.5
C7 3.538 -1.298 -4.349 0.5 0.2 -1.0
C8 3.730 -0.069 -3.723 -0.3 -0.5 0.2
C9 3.181 0.175 -2.472 -0.1 -0.2 -0.1
C10 -0.301 -0.344 1.199 0.3 -3.1 1.7
C11 -1.291 -0.286 2.107 -4.9 -42.6 36.9
C12 -2.280 0.782 2.248 -0.9 -3.1 2.7
C13 -2.257 1.950 1.476 1.4 0.8 -1.5
C14 -3.220 2.933 1.646 -0.7 -0.2 0.6
C15 -4.231 2.775 2.593 0.9 -0.5 -0.2
C16 -4.265 1.623 3.368 0.4 -0.6 -0.2
C17 -3.298 0.638 3.196 -0.8 1.1 0.3
H18 0.534 -2.260 1.827 -0.2 0.0 0.2
H19 2.314 -2.361 0.183 0.2 -0.3 -0.1
H20 1.609 -2.797 -1.991 0.1 0.2 -0.2
H21 2.621 -3.230 -4.203 -0.1 -0.4 -0.2
H22 3.969 -1.485 -5.323 -0.2 0.1 0.6
H23 4.312 0.701 -4.208 0.2 0.2 0.0
H24 3.322 1.119 -1.966 0.0 0.2 0.1
H25 -0.173 0.448 0.472 -0.4 0.2 0.4
H26 -1.397 -1.188 2.883 5.6 47.1 -40.6
H27 -1.478 2.097 0.740 -0.5 -0.1 0.5
H28 -3.183 3.828 1.042 0.1 0.1 -0.2
H29 -4.978 3.543 2.725 -0.5 0.5 0.0
H30 -5.043 1.488 4.106 0.0 0.0 0.1
H31 -3.329 -0.257 3.802 0.2 -0.1 -0.1

## CN(C)C[C@H](F)P(C)C

atom x y z Fx Fy Fz
C1 -0.011 -2.879 -0.342 -15.2 -23.4 38.1
N2 -0.307 -1.470 -0.154 -0.9 -5.6 1.7
C3 -1.748 -1.282 -0.055 -0.3 -0.4 -0.4
C4 0.381 -0.967 1.023 0.5 0.3 0.5
C5 0.538 0.538 1.067 -0.2 0.4 -0.2
F6 -0.678 1.148 1.419 0.1 0.0 -0.1
P7 1.275 1.257 -0.476 0.4 -0.1 0.1
C8 1.431 2.988 0.123 -0.2 0.0 -0.3
C9 -0.200 1.463 -1.544 -0.3 -0.3 0.0
H10 -0.518 -3.241 -1.235 -1.2 -1.0 1.9
H11 1.061 -3.017 -0.474 -0.5 -1.1 2.3
H12 -0.374 -3.555 0.595 16.8 30.6 -43.0
H13 -2.171 -1.827 0.803 0.6 0.0 -0.3
H14 -2.219 -1.655 -0.964 0.0 0.1 0.2
H15 -1.988 -0.231 0.058 0.1 0.4 -0.1
H16 -0.106 -1.301 1.954 0.0 -0.2 -0.7
H17 1.393 -1.374 1.017 0.0 -0.1 0.0
H18 1.234 0.780 1.876 0.0 -0.1 0.0
H19 0.492 3.361 0.531 -0.1 0.1 0.1
H20 1.733 3.623 -0.709 0.0 0.0 0.1
H21 2.204 3.047 0.887 0.3 0.1 0.2
H22 -0.486 0.500 -1.959 0.0 0.3 0.1
H23 0.071 2.133 -2.359 0.1 0.0 -0.2
H24 -1.037 1.896 -0.997 -0.1 0.0 0.1